Conformers, calculated (isolated molecules, atoms numbered as in the SMILES, hydrogens last, ±0.4 kJ/mol):

C/N=C(\CCO)Cc1ccc(C(F)(F)F)cc1:

| conformer | shape | ΔE (kJ/mol) |
| --- | --- | --- |
| 1 | N2-C3-C4-C5 -104°; C3-C4-C5-O6 56°; C4-C5-O6-H25 -79°; N2-C3-C7-C8 92°; C3-C7-C8-C9 125° | 0.00 |
| 2 | N2-C3-C4-C5 -100°; C3-C4-C5-O6 61°; C4-C5-O6-H25 -62°; N2-C3-C7-C8 -105°; C3-C7-C8-C9 64° | 1.20 |
| 3 | N2-C3-C4-C5 91°; C3-C4-C5-O6 66°; C4-C5-O6-H25 -177°; N2-C3-C7-C8 109°; C3-C7-C8-C9 -69° | 2.32 |
| 4 | N2-C3-C4-C5 -103°; C3-C4-C5-O6 65°; C4-C5-O6-H25 -177°; N2-C3-C7-C8 -106°; C3-C7-C8-C9 -117° | 3.66 |
| 5 | N2-C3-C4-C5 -86°; C3-C4-C5-O6 -175°; C4-C5-O6-H25 -179°; N2-C3-C7-C8 -105°; C3-C7-C8-C9 -110° | 3.91 |

C/N=C(/CCO)Cc1ccc([N+](=O)[O-])cc1:

| conformer | shape | ΔE (kJ/mol) |
| --- | --- | --- |
| 1 | N2-C3-C4-C5 12°; C3-C4-C5-O6 -64°; C4-C5-O6-H24 62°; N2-C3-C7-C8 -99°; C3-C7-C8-C9 -146°; hydrogen bond O6-H···N2 2.07 Å | 0.00 |
| 2 | N2-C3-C4-C5 13°; C3-C4-C5-O6 -65°; C4-C5-O6-H24 61°; N2-C3-C7-C8 -102°; C3-C7-C8-C9 -141°; hydrogen bond O6-H···N2 2.08 Å | 0.06 |
| 3 | N2-C3-C4-C5 0°; C3-C4-C5-O6 60°; C4-C5-O6-H24 -67°; N2-C3-C7-C8 -91°; C3-C7-C8-C9 13°; hydrogen bond O6-H···N2 2.12 Å | 1.05 |
| 4 | N2-C3-C4-C5 3°; C3-C4-C5-O6 -62°; C4-C5-O6-H24 65°; N2-C3-C7-C8 -156°; C3-C7-C8-C9 80°; hydrogen bond O6-H···N2 2.11 Å | 3.96 |

C/N=C(\CCO)Cc1ccc([N+](=O)[O-])cc1:

| conformer | shape | ΔE (kJ/mol) |
| --- | --- | --- |
| 1 | N2-C3-C4-C5 -90°; C3-C4-C5-O6 -65°; C4-C5-O6-H24 178°; N2-C3-C7-C8 -107°; C3-C7-C8-C9 -109° | 0.00 |
| 2 | N2-C3-C4-C5 -103°; C3-C4-C5-O6 65°; C4-C5-O6-H24 -177°; N2-C3-C7-C8 -102°; C3-C7-C8-C9 -114° | 1.58 |
| 3 | N2-C3-C4-C5 -85°; C3-C4-C5-O6 -175°; C4-C5-O6-H24 -179°; N2-C3-C7-C8 -106°; C3-C7-C8-C9 67° | 1.96 |
| 4 | N2-C3-C4-C5 71°; C3-C4-C5-O6 73°; C4-C5-O6-H24 -68°; N2-C3-C7-C8 -102°; C3-C7-C8-C9 -118° | 2.07 |
| 5 | N2-C3-C4-C5 -151°; C3-C4-C5-O6 56°; C4-C5-O6-H24 66°; N2-C3-C7-C8 -111°; C3-C7-C8-C9 52° | 2.89 |

C/N=C(\CCO)N(C)C:

| conformer | shape | ΔE (kJ/mol) |
| --- | --- | --- |
| 1 | N2-C3-C4-C5 -100°; C3-C4-C5-O6 -65°; C4-C5-O6-H17 51°; N2-C3-N7-C8 -4° | 0.00 |
| 2 | N2-C3-C4-C5 -106°; C3-C4-C5-O6 57°; C4-C5-O6-H17 -61°; N2-C3-N7-C8 -7° | 3.85 |
| 3 | N2-C3-C4-C5 -105°; C3-C4-C5-O6 -179°; C4-C5-O6-H17 -178°; N2-C3-N7-C8 -7° | 8.29 |
| 4 | N2-C3-C4-C5 -104°; C3-C4-C5-O6 176°; C4-C5-O6-H17 67°; N2-C3-N7-C8 -151° | 10.36 |

C/N=C(/CCO)OC:

| conformer | shape | ΔE (kJ/mol) |
| --- | --- | --- |
| 1 | N2-C3-C4-C5 -6°; C3-C4-C5-O6 63°; C4-C5-O6-H16 -63°; N2-C3-O7-C8 -180°; hydrogen bond O6-H···N2 2.06 Å | 0.00 |
| 2 | N2-C3-C4-C5 1°; C3-C4-C5-O6 -180°; C4-C5-O6-H16 179°; N2-C3-O7-C8 180° | 15.78 |
| 3 | N2-C3-C4-C5 -1°; C3-C4-C5-O6 176°; C4-C5-O6-H16 74°; N2-C3-O7-C8 179° | 18.92 |

C/N=C(\CCO)OC:

| conformer | shape | ΔE (kJ/mol) |
| --- | --- | --- |
| 1 | N2-C3-C4-C5 -175°; C3-C4-C5-O6 -67°; C4-C5-O6-H16 65°; N2-C3-O7-C8 1° | 0.00 |
| 2 | N2-C3-C4-C5 169°; C3-C4-C5-O6 -179°; C4-C5-O6-H16 -178°; N2-C3-O7-C8 0° | 8.71 |